**Conformers, computed (isolated molecules, atoms numbered as in the SMILES, hydrogens last, ±0.1 kcal/mol)**

**C[Si](C)(C)[C@@H]1CCS1**

| conformer | shape | energy above the lowest (kcal/mol) |
| --- | --- | --- |
| 1 | C1-Si2-C5-C6 -74° | 0.00 |
| 2 | C1-Si2-C5-C6 165° | 0.35 |

**C[Si](C)(C)[C@@H]1CCS[C@@H](/C=C\c2cccc3nn[nH]c23)O1**

| conformer | shape | energy above the lowest (kcal/mol) |
| --- | --- | --- |
| 1 | C1-Si2-C5-C6 59°; S8-C9-C10-C11 -134°; C10-C11-C12-C13 147°; Si2 on C5 equatorial; C10 on C9 axial; hydrogen bond N19-H···O21 1.83 Å | 0.00 |
| 2 | C1-Si2-C5-C6 -55°; S8-C9-C10-C11 -139°; C10-C11-C12-C13 145°; hydrogen bond N19-H···O21 1.83 Å | 2.54 |

**C[Si](C)(C)[C@@H]1CCS[C@H](/C=C/c2cccc3nn[nH]c23)O1**

| conformer | shape | energy above the lowest (kcal/mol) |
| --- | --- | --- |
| 1 | C1-Si2-C5-C6 -179°; S8-C9-C10-C11 -122°; C10-C11-C12-C13 154°; Si2 on C5 equatorial; C10 on C9 equatorial | 0.00 |
| 2 | C1-Si2-C5-C6 -58°; S8-C9-C10-C11 111°; C10-C11-C12-C13 -156°; Si2 on C5 equatorial; C10 on C9 equatorial | 0.56 |
| 3 | C1-Si2-C5-C6 -59°; S8-C9-C10-C11 104°; C10-C11-C12-C13 156°; Si2 on C5 equatorial; C10 on C9 equatorial | 0.66 |
| 4 | C1-Si2-C5-C6 179°; S8-C9-C10-C11 -117°; C10-C11-C12-C13 -21°; Si2 on C5 equatorial; C10 on C9 equatorial | 0.84 |
| 5 | C1-Si2-C5-C6 -176°; S8-C9-C10-C11 109°; C10-C11-C12-C13 29°; Si2 on C5 equatorial; C10 on C9 equatorial | 1.86 |

**C[Si](C)(C)[C@@H]1CCS[C@H]2NCC[C@H]21**

| conformer | shape | energy above the lowest (kcal/mol) |
| --- | --- | --- |
| 1 | C1-Si2-C5-C6 -155°; Si2 on C5 axial; N10 on C9 equatorial; C12 on C13 axial | 0.00 |
| 2 | C1-Si2-C5-C6 -57°; Si2 on C5 equatorial; N10 on C9 axial; C12 on C13 equatorial | 0.13 |
| 3 | C1-Si2-C5-C6 50° | 1.01 |
| 4 | C1-Si2-C5-C6 80° | 2.84 |

**C[Si](C)(C)[C@@H]1CCSC[C@@H]1S[C@@H]1CCOC1**

| conformer | shape | energy above the lowest (kcal/mol) |
| --- | --- | --- |
| 1 | C1-Si2-C5-C6 -78°; C9-C10-S11-C12 72°; C10-S11-C12-C13 174°; Si2 on C5 equatorial; S11 on C10 axial | 0.00 |
| 2 | C1-Si2-C5-C6 165°; C9-C10-S11-C12 55°; C10-S11-C12-C13 174°; Si2 on C5 equatorial; S11 on C10 axial | 0.04 |
| 3 | C1-Si2-C5-C6 166°; C9-C10-S11-C12 57°; C10-S11-C12-C13 47°; Si2 on C5 equatorial; S11 on C10 axial | 0.60 |
| 4 | C1-Si2-C5-C6 37°; C9-C10-S11-C12 92°; C10-S11-C12-C13 -73°; Si2 on C5 equatorial; S11 on C10 axial | 0.63 |
| 5 | C1-Si2-C5-C6 -178°; C9-C10-S11-C12 128°; C10-S11-C12-C13 -73°; Si2 on C5 equatorial; S11 on C10 axial | 1.24 |

**C[Si](C)(C)[C@@H]1CCSC[C@H]1S[C@H]1CCOC1**

| conformer | shape | energy above the lowest (kcal/mol) |
| --- | --- | --- |
| 1 | C1-Si2-C5-C6 85°; C9-C10-S11-C12 -64°; C10-S11-C12-C13 -172°; Si2 on C5 equatorial; S11 on C10 equatorial | 0.00 |
| 2 | C1-Si2-C5-C6 -32°; C9-C10-S11-C12 73°; C10-S11-C12-C13 169°; Si2 on C5 equatorial; S11 on C10 equatorial | 0.37 |
| 3 | C1-Si2-C5-C6 91°; C9-C10-S11-C12 -89°; C10-S11-C12-C13 74°; Si2 on C5 equatorial; S11 on C10 equatorial | 0.96 |
| 4 | C1-Si2-C5-C6 -30°; C9-C10-S11-C12 -71°; C10-S11-C12-C13 -30°; Si2 on C5 equatorial; S11 on C10 equatorial | 2.56 |
| 5 | C1-Si2-C5-C6 -69°; C9-C10-S11-C12 -140°; C10-S11-C12-C13 175°; Si2 on C5 axial; S11 on C10 axial | 2.64 |